Calculated proton affinities (isolated molecules, 298.15 K, machine-learned potential, ±2 kJ/mol)

C#CC1CCC(NC(C)=O)C1:

{"ion_formed": "C#CC1CCC(NC(C)=[OH+])C1", "atom": "O", "proton_affinity_kj_per_mol": 922}

OOCC=Cc1ccco1:

{"ion_formed": "O[OH+]CC=Cc1ccco1", "atom": "O", "proton_affinity_kj_per_mol": 814}